Electron affinities of radicals, computed (gas phase, 298.15 K, ±0.5 kcal/mol)

{"radical": "CCC1CCC(C[NH])C1", "anion": "CCC1CCC(C[NH-])C1", "electron_affinity_kcal_per_mol": 19.7}
{"radical": "CC(C)(C[NH])CN", "anion": "CC(C)(C[NH-])CN", "electron_affinity_kcal_per_mol": 23.9}
{"radical": "CN(CC[NH])N=O", "anion": "CN(CC[NH-])N=O", "electron_affinity_kcal_per_mol": 29.6}
{"radical": "OC1C[N]1", "anion": "OC1C[N-]1", "electron_affinity_kcal_per_mol": 32.1}
{"radical": "C=C(C)C[CH]C#N", "anion": "C=C(C)C[CH-]C#N", "electron_affinity_kcal_per_mol": 35.7}
{"radical": "CC1C[C](C(=O)O)CO1", "anion": "CC1C[C-](C(=O)O)CO1", "electron_affinity_kcal_per_mol": 39.6}
{"radical": "C[C](Br)C#N", "anion": "C[C-](Br)C#N", "electron_affinity_kcal_per_mol": 41.9}
{"radical": "[O]C1CN1", "anion": "[O-]C1CN1", "electron_affinity_kcal_per_mol": 42.1}
{"radical": "O=C1C=CC=C[C]1F", "anion": "O=c1cccc[c-]1F", "electron_affinity_kcal_per_mol": 56.2}
{"radical": "C#CC[N]C(=O)OCF", "anion": "C#CC[N-]C(=O)OCF", "electron_affinity_kcal_per_mol": 75.7}
{"radical": "[C]#CCNC(=O)OCF", "anion": "[C-]#CCNC(=O)OCF", "electron_affinity_kcal_per_mol": 80.6}
{"radical": "CC1CC(C([O])=O)CO1", "anion": "CC1CC(C(=O)[O-])CO1", "electron_affinity_kcal_per_mol": 82.3}
{"radical": "[C]#CC(C)=C[N+](=O)[O-]", "anion": "[C-]#CC(C)=C[N+](=O)[O-]", "electron_affinity_kcal_per_mol": 91.7}